Conformers, computed (isolated molecules, atoms numbered as in the SMILES, hydrogens last, ±0.004 eV):

**CO[C@H]1CO[C@H](O)[C@@H](N)C1**

conformer: shape | energy above the lowest (eV)
1: C1-O2-C3-C4 166°; O5-C6-O7-H18 58°; C6-C8-N9-H20 -63°; O2 on C3 equatorial; O7 on C6 equatorial; N9 on C8 equatorial | 0.000
2: C1-O2-C3-C4 79°; O5-C6-O7-H18 55°; C6-C8-N9-H20 -53°; O2 on C3 equatorial; O7 on C6 equatorial; N9 on C8 equatorial | 0.009
3: C1-O2-C3-C4 166°; O5-C6-O7-H18 -47°; C6-C8-N9-H20 68°; O2 on C3 equatorial; O7 on C6 equatorial; N9 on C8 equatorial | 0.023
4: C1-O2-C3-C4 77°; O5-C6-O7-H18 -49°; C6-C8-N9-H20 -60°; O2 on C3 equatorial; O7 on C6 equatorial; N9 on C8 equatorial | 0.042
5: C1-O2-C3-C4 77°; O5-C6-O7-H18 -155°; C6-C8-N9-H20 77°; O2 on C3 equatorial; O7 on C6 equatorial; N9 on C8 equatorial; hydrogen bond O7-H···N9 2.23 Å | 0.078

**CO[C@H]1CO[C@H](OCNc2cc(Cl)cc3c2O[C@@H](S(C)(=O)=O)N3)O1**

1: C1-O2-C3-C4 178°; O5-C6-O7-C8 -64°; C6-O7-C8-N9 -90°; O7-C8-N9-C10 -64°; C8-N9-C10-C11 -17° | 0.000
2: C1-O2-C3-C4 -180°; O5-C6-O7-C8 174°; C6-O7-C8-N9 -129°; O7-C8-N9-C10 62°; C8-N9-C10-C11 58° | 0.037
3: C1-O2-C3-C4 -180°; O5-C6-O7-C8 64°; C6-O7-C8-N9 -81°; O7-C8-N9-C10 -57°; C8-N9-C10-C11 -22° | 0.059
4: C1-O2-C3-C4 84°; O5-C6-O7-C8 67°; C6-O7-C8-N9 168°; O7-C8-N9-C10 -60°; C8-N9-C10-C11 150° | 0.110
5: C1-O2-C3-C4 -57°; O5-C6-O7-C8 177°; C6-O7-C8-N9 -121°; O7-C8-N9-C10 -62°; C8-N9-C10-C11 -10° | 0.177

**CO[C@H]1CO[C@@H](OCNc2cc(Cl)cc3c2O[C@H](S(C)(=O)=O)N3)O1**

1: C1-O2-C3-C4 170°; O5-C6-O7-C8 165°; C6-O7-C8-N9 -102°; O7-C8-N9-C10 -68°; C8-N9-C10-C11 -13° | 0.000
2: C1-O2-C3-C4 73°; O5-C6-O7-C8 -77°; C6-O7-C8-N9 70°; O7-C8-N9-C10 57°; C8-N9-C10-C11 -156° | 0.142
3: C1-O2-C3-C4 173°; O5-C6-O7-C8 163°; C6-O7-C8-N9 51°; O7-C8-N9-C10 60°; C8-N9-C10-C11 10° | 0.145
4: C1-O2-C3-C4 176°; O5-C6-O7-C8 71°; C6-O7-C8-N9 -65°; O7-C8-N9-C10 -54°; C8-N9-C10-C11 -38°; hydrogen bond N9-H···O2 2.15 Å; hydrogen bond N23-H···O21 2.24 Å | 0.219
5: C1-O2-C3-C4 180°; O5-C6-O7-C8 -66°; C6-O7-C8-N9 -65°; O7-C8-N9-C10 -78°; C8-N9-C10-C11 21° | 0.244

**CO[C@H]1CO[C@H]2[C@H](CNC[C@H]2OC[C@H]2CO2)C1**

1: C1-O2-C3-C4 75°; C10-C11-O12-C13 177°; C11-O12-C13-C14 63°; O12-C13-C14-C15 -156°; O2 on C3 equatorial; C11 on C6 equatorial; C8 on C7 axial; O5 on C6 axial; C17 on C7 equatorial; O12 on C11 equatorial | 0.000
2: C1-O2-C3-C4 167°; C10-C11-O12-C13 -94°; C11-O12-C13-C14 -89°; O12-C13-C14-C15 -25°; O2 on C3 equatorial; C11 on C6 equatorial; C8 on C7 axial; O5 on C6 axial; C17 on C7 equatorial; O12 on C11 equatorial | 0.046
3: C1-O2-C3-C4 78°; C10-C11-O12-C13 -172°; C11-O12-C13-C14 -93°; O12-C13-C14-C15 119°; O2 on C3 equatorial; C11 on C6 equatorial; C8 on C7 axial; O5 on C6 axial; C17 on C7 equatorial; O12 on C11 equatorial | 0.087
4: C1-O2-C3-C4 76°; C10-C11-O12-C13 -81°; C11-O12-C13-C14 177°; O12-C13-C14-C15 -157°; O2 on C3 equatorial; C11 on C6 equatorial; C8 on C7 axial; O5 on C6 axial; C17 on C7 equatorial; O12 on C11 equatorial | 0.116

**CO[C@H]1CO[C@H]2[C@H](CNC[C@@H]2OC[C@H]2CO2)C1**

1: C1-O2-C3-C4 168°; C10-C11-O12-C13 167°; C11-O12-C13-C14 118°; O12-C13-C14-C15 -153°; O2 on C3 equatorial; C11 on C6 equatorial; C8 on C7 axial; O5 on C6 axial; C17 on C7 equatorial; O12 on C11 axial | 0.000
2: C1-O2-C3-C4 168°; C10-C11-O12-C13 153°; C11-O12-C13-C14 155°; O12-C13-C14-C15 -152°; O2 on C3 equatorial; C11 on C6 equatorial; C8 on C7 axial; O5 on C6 axial; C17 on C7 equatorial; O12 on C11 axial | 0.015
3: C1-O2-C3-C4 76°; C10-C11-O12-C13 54°; C11-O12-C13-C14 168°; O12-C13-C14-C15 -17°; O2 on C3 equatorial; C11 on C6 equatorial; C8 on C7 axial; O5 on C6 axial; C17 on C7 equatorial; O12 on C11 axial | 0.022
4: C1-O2-C3-C4 167°; C10-C11-O12-C13 -71°; C11-O12-C13-C14 167°; O12-C13-C14-C15 92°; O2 on C3 equatorial; C11 on C6 equatorial; C8 on C7 axial; O5 on C6 axial; C17 on C7 equatorial; O12 on C11 axial | 0.126
5: C1-O2-C3-C4 167°; C10-C11-O12-C13 -32°; C11-O12-C13-C14 175°; O12-C13-C14-C15 -153°; O2 on C3 equatorial; C11 on C6 equatorial; C8 on C7 axial; O5 on C6 axial; C17 on C7 equatorial; O12 on C11 axial | 0.137

**CO[C@H]1CO[C@H]2[C@H](CNC[C@@H]2OC[C@@H]2CO2)C1**

1: C1-O2-C3-C4 167°; C10-C11-O12-C13 95°; C11-O12-C13-C14 79°; O12-C13-C14-C15 -106°; O2 on C3 axial; C11 on C6 axial; C8 on C7 equatorial; O5 on C6 equatorial; C17 on C7 axial; O12 on C11 equatorial | 0.000
2: C1-O2-C3-C4 162°; C10-C11-O12-C13 86°; C11-O12-C13-C14 178°; O12-C13-C14-C15 -94°; O2 on C3 axial; C11 on C6 axial; C8 on C7 equatorial; O5 on C6 equatorial; C17 on C7 axial; O12 on C11 equatorial | 0.019
3: C1-O2-C3-C4 64°; C10-C11-O12-C13 -114°; C11-O12-C13-C14 92°; O12-C13-C14-C15 19°; O2 on C3 axial; C11 on C6 axial; C8 on C7 equatorial; O5 on C6 equatorial; C17 on C7 axial; O12 on C11 equatorial | 0.056
4: C1-O2-C3-C4 170°; C10-C11-O12-C13 92°; C11-O12-C13-C14 91°; O12-C13-C14-C15 24° | 0.056
5: C1-O2-C3-C4 165°; C10-C11-O12-C13 146°; C11-O12-C13-C14 -84°; O12-C13-C14-C15 -97°; O2 on C3 axial; C11 on C6 axial; C8 on C7 equatorial; O5 on C6 equatorial; C17 on C7 axial; O12 on C11 equatorial | 0.074